Computed deprotonation enthalpies (gas phase, 298.15 K, from a machine-learned potential, ±1.9 kJ/mol):

CP(C)c1ccn[nH]1

ion formed,atom,deprotonation enthalpy (kJ/mol)
CP(C)c1ccn[n-]1,N,1457

CS(=O)c1cc[nH]n1

ion formed,atom,deprotonation enthalpy (kJ/mol)
CS(=O)c1cc[n-]n1,N,1422
[CH2-]S(=O)c1cc[nH]n1,C,1573

CS(=O)c1ccn[nH]1

ion formed,atom,deprotonation enthalpy (kJ/mol)
CS(=O)c1ccn[n-]1,N,1421
[CH2-]S(=O)c1ccn[nH]1,C,1513